## Computed bonds broken and formed (isolated molecules, 298.15 K, bond dissociation enthalpies in kJ/mol, from a machine-learned potential, ±2 kJ/mol)

COCN(C)C(=O)CS + chloromethane (CCl) -> CN(C)C(=O)CS + COCCl: ΔH 8 kJ/mol
  broken: N-C in COCN(C)C(=O)CS 377, C-Cl in chloromethane (CCl) 350
  formed: N-C in CN(C)C(=O)CS 370, C-Cl in COCCl 349

CC(C)C#CC1CCCCC1 + water (O) -> cyclohexanol (OC1CCCCC1) + isopropylacetylene (C#CC(C)C): ΔH 55 kJ/mol
  broken: C-C in CC(C)C#CC1CCCCC1 518, O-H in water (O) 496
  formed: C-O in cyclohexanol (OC1CCCCC1) 402, C-H in isopropylacetylene (C#CC(C)C) 557

CC(C)(C)c1ccc2cc(C3CC3)oc2c1 + hydrogen ([H][H]) -> c1ccc2oc(C3CC3)cc2c1 + isobutane (CC(C)C): ΔH -31 kJ/mol
  broken: C-C in CC(C)(C)c1ccc2cc(C3CC3)oc2c1 412, H-H in hydrogen ([H][H]) 435
  formed: C-H in c1ccc2oc(C3CC3)cc2c1 473, C-H in isobutane (CC(C)C) 405

CCC1(Br)CCCCC1 + hydrogen bromide (Br) -> bromine (BrBr) + ethylcyclohexane (CCC1CCCCC1): ΔH 68 kJ/mol
  broken: Br-C in CCC1(Br)CCCCC1 302, Br-H in hydrogen bromide (Br) 365
  formed: Br-Br in bromine (BrBr) 192, C-H in ethylcyclohexane (CCC1CCCCC1) 407

CN(C)c1cc(Cl)on1 + hydrogen fluoride (F) -> CN(C)c1cc(F)on1 + hydrogen chloride (Cl): ΔH 13 kJ/mol
  broken: C-Cl in CN(C)c1cc(Cl)on1 415, F-H in hydrogen fluoride (F) 570
  formed: C-F in CN(C)c1cc(F)on1 541, Cl-H in hydrogen chloride (Cl) 431